Heats of reaction (calculated, gas phase, 298.15 K, machine-learned potential, ±0.6 kcal/mol)

reaction: type, heat of reaction (kcal/mol), Gibbs energy of reaction (kcal/mol)
CCCC(=O)NCC(C)C + ClCl = CC(C)CNC(=O)CC(C)Cl + Cl: chlorination of a saturated carbon, -32.3, -31.3
CCCC(=O)NCC(C)C + ClCl = CC(C)CNC(=O)CCCCl + Cl: chlorination of a saturated carbon, -30.7, -29.6
CCCC(=O)NCC(C)C + O = CC(C)CN + CCCC(=O)O: hydrolysis of the C(=O)-N bond, 6.8, 5.3
CCCC(=O)NCC(C)C + C = CC + CCCNC(=O)CCC: exchange of groups with methane, 4.6, 3.5
O=C(O)c1c[nH]c(C(=O)O)n1 + CO = COC(=O)c1c[nH]c(C(=O)O)n1 + O: esterification with methanol, -5.1, -4.0
O=C(O)c1c[nH]c(C(=O)O)n1 + C = Cc1nc(C(=O)O)c[nH]1 + O=CO: exchange of groups with methane, 6.1, 3.4
O=C(O)c1c[nH]c(C(=O)O)n1 + ClCl = O=C(O)c1nc(C(=O)O)c(Cl)[nH]1 + Cl: chlorination of the aromatic ring, -23.6, -23.1
O=C(O)c1c[nH]c(C(=O)O)n1 + C = Cc1c[nH]c(C(=O)O)n1 + O=CO: exchange of groups with methane, 6.6, 4.3
O=C(O)c1c[nH]c(C(=O)O)n1 + CO = COC(=O)c1nc(C(=O)O)c[nH]1 + O: esterification with methanol, -5.1, -3.9
O=C(O)c1c[nH]c(C(=O)O)n1 = O=C(O)c1ncc[nH]1 + O=C=O: loss of carbon dioxide, -5.5, -16.1
O=C(O)c1c[nH]c(C(=O)O)n1 = O=C(O)c1c[nH]cn1 + O=C=O: loss of carbon dioxide, -4.7, -15.3
O=C(O)c1c[nH]c(C(=O)O)n1 + CN = CNC(=O)c1c[nH]c(C(=O)O)n1 + O: condensation of the acid with methylamine, -10.6, -10.1
CCC1CCNS1 + ClCl = CCC1SNCC1Cl + Cl: chlorination of a saturated carbon, -30.0, -29.1
CCC1CCNS1 + C = CC + CC1CCNS1: exchange of groups with methane, 3.1, 2.2
CCC1CCNS1 + ClCl = CCC1CC(Cl)NS1 + Cl: chlorination of a saturated carbon, -30.4, -30.4
c1cc(C2CS2)ccn1 + O[N+](=O)[O-] = O=[N+]([O-])c1cc(C2CS2)ccn1 + O: nitration of the aromatic ring with nitric acid, -28.6, -27.2
c1cc(C2CS2)ccn1 + ClCl = Clc1cnccc1C1CS1 + Cl: chlorination of the aromatic ring, -29.0, -28.3
c1cc(C2CS2)ccn1 + ClCl = Clc1cc(C2CS2)ccn1 + Cl: chlorination of the aromatic ring, -30.8, -30.2
c1cc(C2CS2)ccn1 + O[N+](=O)[O-] = O=[N+]([O-])c1cnccc1C1CS1 + O: nitration of the aromatic ring with nitric acid, -27.0, -25.3
c1cc(C2CS2)ccn1 + OO = O=S1CC1c1ccncc1 + O: oxidation of the sulfur atom with hydrogen peroxide, -51.2, -49.8
c1cc(C2CS2)ccn1 + ClCl = ClC1SC1c1ccncc1 + Cl: chlorination of a saturated carbon, -28.7, -28.1
c1cc(C2CS2)ccn1 + ClCl = ClC1(c2ccncc2)CS1 + Cl: chlorination of a saturated carbon, -26.9, -26.2
CCNC(=O)OCC(C)(C)C + C = CC(C)C + CCNC(=O)OCC: exchange of groups with methane, 5.2, 3.0
CCNC(=O)OCC(C)(C)C + ClCl = CCNC(=O)OCC(C)(C)CCl + Cl: chlorination of a saturated carbon, -28.9, -28.1
CCNC(=O)OCC(C)(C)C + O = CC(C)(C)COC(=O)O + CCN: hydrolysis of the C(=O)-N bond, 8.7, 7.4
CCNC(=O)OCC(C)(C)C + ClCl = CC(Cl)NC(=O)OCC(C)(C)C + Cl: chlorination of a saturated carbon, -32.1, -30.8
CCNC(=O)OCC(C)(C)C + C = CC + CNC(=O)OCC(C)(C)C: exchange of groups with methane, 4.8, 3.3
CCNC(=O)OCC(C)(C)C + O = CC(C)(C)CO + CCNC(=O)O: hydrolysis of the C(=O)-O bond, 4.0, 2.1
N#Cc1cnc(OC(=O)C2CCCC(F)N2)[nH]1 + O = N#Cc1cnc(O)[nH]1 + O=C(O)C1CCCC(F)N1: hydrolysis of the C(=O)-O bond, -4.4, -6.8
N#Cc1cnc(OC(=O)C2CCCC(F)N2)[nH]1 + ClCl = N#Cc1[nH]c(OC(=O)C2CCCC(F)N2)nc1Cl + Cl: chlorination of the aromatic ring, -26.0, -25.8
N#Cc1cnc(OC(=O)C2CCCC(F)N2)[nH]1 + C = C#N + Cc1cnc(OC(=O)C2CCCC(F)N2)[nH]1: exchange of groups with methane, 6.6, 5.3
N#Cc1cnc(OC(=O)C2CCCC(F)N2)[nH]1 + C = CC1CCCC(F)N1 + N#Cc1cnc(OC=O)[nH]1: exchange of groups with methane, 8.6, 5.6
N#Cc1cnc(OC(=O)C2CCCC(F)N2)[nH]1 + ClCl = N#Cc1cnc(OC(=O)C2CCC(Cl)C(F)N2)[nH]1 + Cl: chlorination of a saturated carbon, -26.4, -26.0
C=CC(C=O)CC(=O)O + NO = C=CC(C=NO)CC(=O)O + O: oxime formation, -12.2, -10.6
C=CC(C=O)CC(=O)O + CO = C=CC(CC(=O)O)C(O)OC: addition of methanol to the carbonyl group, -12.8, 0.2
C=CC(C=O)CC(=O)O + C#N = C=CC(CC(=O)O)C(O)C#N: addition of hydrogen cyanide to the carbonyl group, -14.3, -2.4
C=CC(C=O)CC(=O)O + O = O=CC(CCO)CC(=O)O: addition of water to the C=C bond, -8.5, 2.8
C=CC(C=O)CC(=O)O + OO = C=CC(CC(=O)O)C(=O)O + O: oxidation of the C(=O)-H group with hydrogen peroxide, -87.9, -86.4
C=CC(C=O)CC(=O)O + O = CC(O)C(C=O)CC(=O)O: addition of water to the C=C bond, -12.7, -0.7
C=CC(C=O)CC(=O)O + Br = CC(Br)C(C=O)CC(=O)O: addition of hydrogen bromide to the C=C bond, -18.3, -7.1
C=CC(C=O)CC(=O)O + O = C=CC(CC(=O)O)C(O)O: hydration of the carbonyl group, -8.1, 3.7
O=C(O)CC(=O)OC(=O)O + ClCl = O=C(O)OC(=O)C(Cl)C(=O)O + Cl: chlorination of a saturated carbon, -20.1, -19.4
O=C(O)CC(=O)OC(=O)O + O = O=C(O)CC(=O)O + O=C(O)O: hydrolysis of the C(=O)-O bond, -8.9, -9.5
O=C(O)CC(=O)OC(=O)O = CC(=O)OC(=O)O + O=C=O: loss of carbon dioxide, -11.8, -22.7
O=C(O)CC(=O)OC(=O)O + CN = CNC(=O)CC(=O)OC(=O)O + O: condensation of the acid with methylamine, -7.7, -7.1
O=C(O)CC(=O)OC(=O)O + C = CCC(=O)OC(=O)O + O=CO: exchange of groups with methane, 4.4, 2.3
O=C(O)CC(=O)OC(=O)O + CN = CNC(=O)OC(=O)CC(=O)O + O: condensation of the acid with methylamine, -10.2, -9.7
O=C(O)CC(=O)OC(=O)O + CO = COC(=O)OC(=O)CC(=O)O + O: esterification with methanol, -2.9, -2.2
O=C(O)CC(=O)OC(=O)O + CO = COC(=O)CC(=O)OC(=O)O + O: esterification with methanol, -5.6, -4.3
O=C(O)c1nccc(Cl)n1 = Clc1ccncn1 + O=C=O: loss of carbon dioxide, -9.3, -20.1
O=C(O)c1nccc(Cl)n1 + CO = COC(=O)c1nccc(Cl)n1 + O: esterification with methanol, -3.3, -2.3
O=C(O)c1nccc(Cl)n1 + O[N+](=O)[O-] = O=C(O)c1ncc([N+](=O)[O-])c(Cl)n1 + O: nitration of the aromatic ring with nitric acid, -18.0, -16.7
O=C(O)c1nccc(Cl)n1 + C = Cc1nccc(Cl)n1 + O=CO: exchange of groups with methane, 1.0, -1.9
O=C(O)c1nccc(Cl)n1 + ClCl = O=C(O)c1ncc(Cl)c(Cl)n1 + Cl: chlorination of the aromatic ring, -25.3, -24.8
O=C(O)c1nccc(Cl)n1 + O[N+](=O)[O-] = O=C(O)c1nc(Cl)cc([N+](=O)[O-])n1 + O: nitration of the aromatic ring with nitric acid, -23.3, -22.0
O=C(O)c1nccc(Cl)n1 + CN = CNC(=O)c1nccc(Cl)n1 + O: condensation of the acid with methylamine, -10.4, -10.1
O=C(O)c1nccc(Cl)n1 + ClCl = O=C(O)c1nc(Cl)cc(Cl)n1 + Cl: chlorination of the aromatic ring, -29.0, -28.5
CC(CN)CC(F)(F)F + C = CC(C)CC(F)(F)F + CN: exchange of groups with methane, 5.2, 3.2
CC(CN)CC(F)(F)F + ClCl = CC(Cl)(CN)CC(F)(F)F + Cl: chlorination of a saturated carbon, -31.2, -29.9
CC(CN)CC(F)(F)F + ClCl = NCC(CCl)CC(F)(F)F + Cl: chlorination of a saturated carbon, -28.1, -27.4
CCC(Cl)C(=O)OC + O = CCC(Cl)C(=O)O + CO: hydrolysis of the C(=O)-O bond, 5.5, 4.3
CCC(Cl)C(=O)OC + ClCl = COC(=O)C(Cl)CCCl + Cl: chlorination of a saturated carbon, -28.6, -27.9
CCC(Cl)C(=O)OC + C = CC + COC(=O)C(C)Cl: exchange of groups with methane, 3.0, 2.0
CCC(Cl)C(=O)OC + O = CCC(O)C(=O)OC + Cl: exchange of chlorine for hydroxyl, 0.9, 1.5
CCC(Cl)C(=O)OC + ClCl = CCC(Cl)C(=O)OCCl + Cl: chlorination of a saturated carbon, -27.9, -27.2
CCC(Cl)C(=O)OC = CC=CC(=O)OC + Cl: loss of hydrogen chloride, 9.4, -1.4
FC(F)C1CN1 + C = CC1CN1 + FCF: exchange of groups with methane, 7.5, 6.0
FC(F)C1CN1 + ClCl = FC(F)C1NC1Cl + Cl: chlorination of a saturated carbon, -28.2, -27.9
FC(F)C1CN1 + ClCl = FC(F)(Cl)C1CN1 + Cl: chlorination of a saturated carbon, -29.2, -28.3